## Calculated geometry (gas phase, Å, at the energy minimum)

35
C13H20N2
H -1.5923 -2.9268 -2.2848
H 1.4941 0.1706 -0.7924
H 2.1995 3.3535 1.2364
C 0.7800 1.9056 1.9550
H -1.5457 0.0763 1.2877
H 0.1562 0.0542 2.8602
H 0.7188 -4.4478 1.4419
H 1.4390 -0.0905 1.6744
H -0.8714 1.8144 -0.0575
H -1.6490 1.3235 -2.1560
H -2.7514 -2.0488 -1.3100
H 2.4131 2.5251 -1.0813
C 0.8580 1.0348 -1.0062
N -0.4507 -3.6739 -0.1580
C 0.4855 0.4054 1.8790
C -0.8489 -2.3762 -0.4130
H -0.3008 -0.8226 -2.6412
C 1.8722 2.3444 0.9771
C -0.5545 -0.0557 0.8360
H -0.1299 2.4942 1.8163
C 1.5075 2.3241 -0.5049
H -1.9504 -0.7159 -3.2196
C -1.5893 0.4667 -1.4794
H -2.5722 0.3871 -1.0023
H 0.8198 3.1487 -0.7166
C -1.6969 -2.0829 -1.6035
C -0.3759 -1.5247 0.5586
H 0.8092 -2.0590 2.2508
H 2.7371 1.6930 1.1372
C 0.2426 -3.6166 0.9510
C -1.3429 -0.7860 -2.3150
H 1.1322 2.1281 2.9637
N 0.3168 -2.3501 1.4275
C -0.5459 0.8339 -0.4168
H 0.7866 1.0936 -2.0942

Structure: c1nc2c([nH]1)[C@H]1CCCCC[C@H]1CCC2

35
C13H20N2
C 0.7290 -0.5080 -0.0580
N 1.3706 0.0054 2.3617
H -3.2697 -1.4391 -1.5765
H 0.2339 -2.5732 -0.3657
H 1.9039 1.0682 4.1384
C -2.4970 -1.0841 -0.8912
C 1.2688 2.7125 -0.0767
H -1.6450 -0.0686 -2.5589
H -0.8834 0.8802 -0.2779
C 1.1400 0.4081 1.0616
C -1.2792 -0.6449 -1.7056
C 1.6813 1.1123 3.0863
C -2.2510 -2.1681 0.1513
H 2.4644 1.3941 -1.2606
H -2.9093 -0.1995 -0.3961
C 1.5752 2.0132 -1.3999
C -0.2908 0.2468 -0.9458
H -2.0151 -3.1080 -0.3570
H 1.2921 -0.9287 2.7170
C -1.1262 -1.8656 1.1367
H -1.1440 -2.6246 1.9216
H 1.6096 -0.7152 -0.6780
N 1.6745 2.1939 2.3469
H 1.8352 2.7565 -2.1553
C 1.3337 1.7677 1.0797
H -3.1791 -2.3387 0.7007
H -0.7634 -1.5118 -2.1307
H 1.9971 3.5026 0.1071
H 0.2900 3.2002 -0.1262
C 0.4256 1.1654 -1.9449
H 1.0101 -2.2562 1.1465
H -0.3286 1.8285 -2.3777
H -1.3062 -0.9057 1.6301
C 0.2500 -1.8649 0.4649
H 0.8027 0.5493 -2.7678

Structure: c1nc2c([nH]1)[C@H]1CCCCC[C@@H]1CCC2